Bond strengths of CC(O)CS(C)(=O)=O (calculated, isolated molecules, 298.15 K, machine-learned potential, ±1.9 kJ/mol)

bond: radicals formed | bond dissociation enthalpy (kJ/mol)
C-C: [CH3] + CS(=O)(=O)C[CH]O | 354.3
C-O: C[CH]CS(C)(=O)=O + [OH] | 399.4
C-C: C[CH]O + [CH2]S(C)(=O)=O | 382.6
C-S: [CH2]C(C)O + C[S](=O)=O | 311.9
C-S: CC(O)C[S](=O)=O + [CH3] | 302.5
C-H: [CH2]C(O)CS(C)(=O)=O + [H] | 431.4
C-H: C[C](O)CS(C)(=O)=O + [H] | 383.3
O-H: CC([O])CS(C)(=O)=O + [H] | 453.8
C-H: CC(O)[CH]S(C)(=O)=O + [H] | 424.5
C-H: [CH2]S(=O)(=O)CC(C)O + [H] | 437.3